Reaction enthalpies from bond strengths (calculated, isolated molecules, 298.15 K, bond dissociation enthalpies in kcal/mol, ±0.5 kcal/mol)

CN1CC1S(C)(=O)=O + F → CS(=O)(=O)C1CN1F + C: ΔH 43.0 kcal/mol
  broken: N-C in CN1CC1S(C)(=O)=O 77.6, F-H in F 136.3
  formed: N-F in CS(=O)(=O)C1CN1F 66.2, C-H in C 104.7